**Geometry and vibrations, calculated (gas phase, Å, at the energy minimum)**

COC(=O)[C@H](NO)[Si@](C)(C/C=N/O)[C@@H]1CS[C@H](C(F)(F)F)C1, C11H19F3N2O4SSi:

Vibrational wavenumbers, cm⁻¹: 15, 27, 38, 46, 52, 58, 72, 76, 85, 98, 105, 113, 115, 136, 144, 156, 178, 179, 190, 201, 223, 235, 247, 264, 269, 285, 309, 330, 350, 380, 394, 399, 433, 435, 498, 505, 542, 587, 618, 646, 658, 679, 694, 723, 728, 754, 758, 788, 810, 836, 858, 878, 885, 907, 922, 933, 942, 979, 1012, 1022, 1026, 1028, 1052, 1079, 1122, 1135, 1147, 1181, 1182, 1185, 1196, 1211, 1221, 1232, 1244, 1266, 1272, 1289, 1293, 1294, 1306, 1326, 1332, 1360, 1385, 1398, 1436, 1444, 1460, 1466, 1477, 1481, 1495, 1496, 1508, 1514, 1702, 1776, 3008, 3012, 3036, 3053, 3054, 3065, 3066, 3086, 3088, 3112, 3118, 3132, 3133, 3134, 3150, 3182, 3464, 3835, 3838
Zero-point energy: 196.4 kcal/mol
Entropy at 298.15 K (vibrations below 60 cm^-1 counted as 60): 731.7 J/(mol K)
Rotational constants (GHz): 0.319, 0.156, 0.121

41
COC(=O)[C@H](NO)[Si@](C)(C/C=N/O)[C@@H]1CS[C@H](C(F)(F)F)C1 C11H19F3N2O4SSi
C 0.929 -3.992 0.700
O 0.290 -3.115 -0.239
C 1.132 -2.391 -0.989
O 2.334 -2.470 -0.914
C 0.414 -1.411 -1.875
N 1.117 -1.189 -3.128
O 1.074 -2.430 -3.870
Si 0.213 0.292 -1.013
C -0.954 1.305 -2.046
C 1.963 0.990 -0.958
C 2.123 2.368 -0.411
N 1.093 3.044 -0.091
O 1.453 4.308 0.396
C -0.485 -0.083 0.699
C -1.846 -0.774 0.615
S -2.463 -0.849 2.324
C -1.529 0.628 2.833
C -2.440 1.714 3.359
F -3.131 1.311 4.429
F -3.318 2.143 2.451
F -1.714 2.781 3.737
C -0.719 1.115 1.620
H 1.570 -3.423 1.368
H 0.124 -4.465 1.250
H 1.526 -4.731 0.174
H -0.587 -1.779 -2.100
H 2.104 -1.116 -2.894
H 0.706 -2.153 -4.712
H -1.872 0.755 -2.256
H -0.487 1.553 -2.999
H -1.209 2.233 -1.538
H 2.599 0.297 -0.399
H 2.358 0.978 -1.980
H 3.113 2.804 -0.290
H 0.605 4.704 0.609
H 0.205 -0.773 1.198
H -1.781 -1.792 0.239
H -2.545 -0.203 0.003
H -0.876 0.356 3.661
H 0.207 1.581 1.945
H -1.295 1.876 1.091

COC(=O)[C@H](NO)[Si@](C)(C/C=N/O)[C@@H]1CS[C@@H](C(F)(F)F)C1, C11H19F3N2O4SSi:

Vibrational wavenumbers, cm⁻¹: 17, 28, 38, 43, 56, 62, 69, 76, 93, 102, 122, 132, 137, 144, 155, 164, 170, 182, 190, 196, 212, 245, 276, 277, 281, 325, 329, 347, 382, 385, 399, 410, 438, 507, 528, 536, 575, 599, 629, 652, 667, 683, 720, 724, 750, 757, 771, 789, 819, 834, 844, 854, 862, 898, 925, 934, 960, 975, 996, 1024, 1035, 1053, 1057, 1089, 1110, 1134, 1152, 1165, 1171, 1184, 1184, 1208, 1216, 1219, 1223, 1247, 1256, 1277, 1278, 1295, 1318, 1340, 1355, 1364, 1398, 1406, 1420, 1449, 1461, 1466, 1480, 1488, 1490, 1497, 1500, 1508, 1692, 1756, 3032, 3044, 3044, 3048, 3049, 3068, 3076, 3094, 3104, 3108, 3114, 3118, 3124, 3134, 3153, 3186, 3459, 3678, 3846
Zero-point energy: 196.9 kcal/mol
Entropy at 298.15 K (vibrations below 60 cm^-1 counted as 60): 720.0 J/(mol K)
Rotational constants (GHz): 0.293, 0.159, 0.126

41
COC(=O)[C@H](NO)[Si@](C)(C/C=N/O)[C@@H]1CS[C@@H](C(F)(F)F)C1 C11H19F3N2O4SSi
C -0.055 0.896 -4.088
O 0.535 1.117 -2.797
C 1.245 0.091 -2.318
O 1.394 -0.955 -2.912
C 1.797 0.364 -0.949
N 2.774 -0.632 -0.528
O 2.116 -1.889 -0.348
Si 0.440 0.546 0.397
C -0.253 2.271 0.272
C 1.306 0.312 2.047
C 2.495 1.200 2.169
N 2.400 2.309 2.790
O 3.622 3.008 2.731
C -0.927 -0.738 0.224
C -1.674 -0.708 -1.106
S -3.236 -1.624 -0.856
C -3.170 -1.512 0.954
C -3.023 -2.877 1.595
F -1.861 -3.472 1.315
F -4.001 -3.704 1.220
F -3.092 -2.765 2.932
C -2.008 -0.573 1.299
H -0.570 1.817 -4.331
H 0.717 0.679 -4.821
H -0.752 0.063 -4.044
H 2.297 1.338 -0.967
H 3.446 -0.786 -1.274
H 1.789 -2.124 -1.230
H 0.537 3.002 0.447
H -1.023 2.441 1.026
H -0.683 2.461 -0.711
H 1.609 -0.733 2.131
H 0.594 0.543 2.841
H 3.427 0.910 1.690
H 3.440 3.784 3.265
H -0.467 -1.721 0.340
H -1.123 -1.201 -1.904
H -1.917 0.309 -1.417
H -4.116 -1.120 1.323
H -1.634 -0.777 2.303
H -2.394 0.448 1.289

COC(=O)[C@H](O)[C@H](C)OCCc1ccco1, C11H16O5:

Vibrational wavenumbers, cm⁻¹: 10, 24, 46, 58, 70, 87, 96, 123, 144, 156, 193, 224, 239, 279, 281, 330, 343, 360, 386, 408, 452, 492, 611, 633, 658, 694, 739, 751, 797, 804, 820, 868, 877, 900, 920, 945, 965, 1023, 1026, 1037, 1054, 1089, 1104, 1116, 1148, 1158, 1180, 1186, 1199, 1219, 1220, 1242, 1248, 1278, 1318, 1320, 1326, 1352, 1369, 1382, 1413, 1424, 1439, 1456, 1484, 1486, 1497, 1498, 1504, 1508, 1532, 1553, 1648, 1798, 2997, 3009, 3039, 3043, 3051, 3059, 3068, 3119, 3123, 3150, 3152, 3184, 3258, 3268, 3292, 3754
Zero-point energy: 166.1 kcal/mol
Entropy at 298.15 K (vibrations below 60 cm^-1 counted as 60): 559.4 J/(mol K)
Rotational constants (GHz): 0.914, 0.239, 0.209

32
COC(=O)[C@H](O)[C@H](C)OCCc1ccco1 C11H16O5
C -1.471 -1.622 -3.195
O -0.210 -1.792 -2.532
C -0.240 -2.628 -1.495
O -1.214 -3.241 -1.138
C 1.101 -2.721 -0.795
O 1.026 -3.676 0.227
C 1.495 -1.339 -0.279
C 2.732 -1.407 0.594
O 0.366 -0.843 0.423
C 0.365 0.560 0.577
C -0.940 0.945 1.252
C -1.065 2.414 1.415
C -1.011 3.245 2.487
C -1.174 4.576 1.980
C -1.312 4.450 0.640
O -1.247 3.140 0.273
H -1.285 -0.917 -3.996
H -1.818 -2.573 -3.589
H -2.207 -1.232 -2.498
H 1.852 -3.036 -1.526
H 0.089 -3.880 0.336
H 1.677 -0.704 -1.154
H 3.570 -1.812 0.027
H 3.014 -0.417 0.948
H 2.542 -2.054 1.446
H 1.208 0.891 1.191
H 0.444 1.046 -0.402
H -0.989 0.475 2.232
H -1.770 0.560 0.658
H -0.877 2.944 3.510
H -1.190 5.495 2.538
H -1.460 5.154 -0.157

COC(=O)[C@H](O)[C@H](C[C@@](C)(F)CCl)c1cc([Si](C)(C)C)cnn1, C15H24ClFN2O3Si:

Vibrational wavenumbers, cm⁻¹: 6, 14, 25, 27, 55, 57, 70, 79, 90, 97, 109, 129, 135, 154, 156, 170, 178, 182, 187, 189, 199, 219, 222, 227, 234, 250, 265, 292, 324, 337, 349, 367, 386, 399, 429, 440, 446, 498, 533, 561, 611, 632, 656, 679, 706, 708, 710, 718, 754, 769, 772, 785, 796, 836, 847, 866, 869, 876, 887, 891, 917, 934, 961, 966, 992, 999, 1033, 1040, 1100, 1113, 1124, 1136, 1152, 1168, 1184, 1207, 1219, 1221, 1231, 1252, 1267, 1288, 1292, 1293, 1300, 1304, 1319, 1340, 1361, 1371, 1398, 1409, 1419, 1452, 1457, 1457, 1458, 1461, 1466, 1469, 1469, 1471, 1477, 1488, 1494, 1497, 1504, 1507, 1553, 1618, 1785, 3028, 3029, 3030, 3054, 3058, 3069, 3070, 3071, 3099, 3110, 3112, 3113, 3115, 3116, 3117, 3123, 3135, 3150, 3157, 3159, 3167, 3180, 3188, 3756
Zero-point energy: 237.4 kcal/mol
Entropy at 298.15 K (vibrations below 60 cm^-1 counted as 60): 751.2 J/(mol K)
Rotational constants (GHz): 0.236, 0.161, 0.116

47
COC(=O)[C@H](O)[C@H](C[C@@](C)(F)CCl)c1cc([Si](C)(C)C)cnn1 C15H24ClFN2O3Si
C 0.194 -3.449 -2.451
O -0.113 -2.966 -1.134
C -1.408 -2.864 -0.864
O -2.299 -3.274 -1.568
C -1.674 -2.148 0.446
O -2.894 -2.592 0.977
C -1.685 -0.606 0.241
C -2.805 -0.181 -0.707
C -3.280 1.264 -0.552
C -4.495 1.508 -1.418
F -3.673 1.431 0.783
C -2.156 2.253 -0.810
Cl -2.684 3.954 -0.718
C -0.308 -0.148 -0.175
C 0.672 0.141 0.777
C 1.936 0.518 0.353
Si 3.321 0.937 1.561
C 4.755 1.645 0.605
C 3.818 -0.633 2.435
C 2.656 2.179 2.781
C 2.092 0.559 -1.041
N 1.137 0.277 -1.924
N -0.069 -0.075 -1.485
H 1.274 -3.521 -2.489
H -0.168 -2.737 -3.189
H -0.268 -4.418 -2.613
H -0.876 -2.394 1.148
H -3.388 -2.976 0.242
H -1.900 -0.203 1.233
H -2.508 -0.347 -1.742
H -3.674 -0.804 -0.502
H -4.890 2.505 -1.245
H -5.262 0.773 -1.180
H -4.230 1.411 -2.470
H -1.377 2.142 -0.063
H -1.734 2.092 -1.798
H 0.419 0.078 1.830
H 5.558 1.925 1.287
H 5.163 0.924 -0.105
H 4.465 2.539 0.051
H 4.600 -0.436 3.170
H 2.971 -1.075 2.961
H 4.196 -1.373 1.730
H 3.419 2.442 3.515
H 2.342 3.096 2.280
H 1.797 1.785 3.326
H 3.036 0.841 -1.490